**Isomers (computed, gas phase, 298.15 K, from a machine-learned potential, ±1.1 kJ/mol)**

**C11H21NO4**

isomer,relative enthalpy (kJ/mol)
COC(=O)[C@@H](O)[C@@]1(C(C)C)NC[C@@H](C)CO1,0.0
COC(=O)[C@@H](O)[C@@]1(C(C)C)NC[C@H](C)CO1,1.0
COC(=O)[C@@H](O)[C@]1(C(C)C)NC[C@H](C)CO1,2.8
COC(=O)[C@@H](O)[C@]1(C(C)C)NC[C@@H](C)CO1,7.7

**C6H9BrO3S**

isomer,relative enthalpy (kJ/mol)
CS(=O)(=O)C/C=C\C(=O)CBr,0.0
CS(=O)(=O)C/C=C/C(=O)CBr,0.2

**C13H15NO**

isomer,relative enthalpy (kJ/mol)
C=CC(=C)c1ccc(/C=C/C)c(OC)n1,0.0
C=CC(=C)c1ccc(/C=C\C)c(OC)n1,6.8

**C8H17N**

isomer,relative enthalpy (kJ/mol)
CC[C@@H]1CCC[C@H]1CN,0.0
CC[C@@H]1CCC[C@@H]1CN,6.7

**C6H10Cl2O**

isomer,relative enthalpy (kJ/mol)
Cl[C@@H]1CCO[C@@H](Cl)CC1,0.0
Cl[C@@H]1CCO[C@H](Cl)CC1,9.2

**C6H13N**

isomer,relative enthalpy (kJ/mol)
C=C(C)CCCN,0.0
C=CCCCCN,15.7
NCCC1CCC1,31.2

**C13H15BrN2O5S**

isomer,relative enthalpy (kJ/mol)
C=C[C@@H]1SCCC[C@@H]1NC(=O)c1cc(Br)c(NOC(=O)O)o1,0.0
C=C[C@@H]1SCCC[C@H]1NC(=O)c1cc(Br)c(NOC(=O)O)o1,7.4

**C14H21N5O2S**

isomer,relative enthalpy (kJ/mol)
C=C(c1cc(SC)nnn1)N(CO)[C@@H]1CC[C@@H](C(=O)CC)N1,0.0
C=C(c1cc(SC)nnn1)N(CO)[C@@H]1CC[C@H](C(=O)CC)N1,11.8